# Proton affinities of O=C(S)C=CC(O)c1ccncc1, computed (gas phase, 298.15 K, from a machine-learned potential, ±2 kJ/mol)

ion formed: atom, proton affinity (kJ/mol)
- O=C(S)C=CC(O)c1cc[nH+]cc1: N, 957.4
- OC(C=CC(=[OH+])S)c1ccncc1: O, 836.1